## Proton affinities, computed (gas phase, 298.15 K, machine-learned potential, ±0.6 kcal/mol)

### COC(=O)CC(C)OC(=O)C[N+](=O)[O-]

| ion formed | atom | proton affinity (kcal/mol) |
| --- | --- | --- |
| COC(=[OH+])CC(C)OC(=O)C[N+](=O)[O-] | O | 208.3 |
| COC(=O)CC(C)OC(=[OH+])C[N+](=O)[O-] | O | 203.2 |
| C[OH+]C(=O)CC(C)OC(=O)C[N+](=O)[O-] | O | 192.3 |

### COCC(=O)OC(C)CC#N

| ion formed | atom | proton affinity (kcal/mol) |
| --- | --- | --- |
| COCC(=[OH+])OC(C)CC#N | O | 204.0 |
| C[OH+]CC(=O)OC(C)CC#N | O | 202.6 |
| COCC(=O)OC(C)CC#[NH+] | N | 190.3 |
| COCC(=O)[OH+]C(C)CC#N | O | 186.3 |

### COCC(=O)OC(C)Cc1ccc(OC)cc1

| ion formed | atom | proton affinity (kcal/mol) |
| --- | --- | --- |
| COCC(=[OH+])OC(C)Cc1ccc(OC)cc1 | O | 213.2 |
| COc1ccc(CC(C)OC(=O)C[OH+]C)cc1 | O | 205.5 |
| COCC(=O)[OH+]C(C)Cc1ccc(OC)cc1 | O | 198.0 |
| COCC(=O)OC(C)Cc1ccc([OH+]C)cc1 | O | 194.6 |

### COCCC(=O)OC(C)C

| ion formed | atom | proton affinity (kcal/mol) |
| --- | --- | --- |
| COCCC(=[OH+])OC(C)C | O | 215.8 |

### COCCC(=O)OC(C)CC(=O)OC

| ion formed | atom | proton affinity (kcal/mol) |
| --- | --- | --- |
| COCCC(=[OH+])OC(C)CC(=O)OC | O | 220.1 |
| COCCC(=O)OC(C)CC(=[OH+])OC | O | 218.3 |

### COCCC(=O)OC(C)CCCO

| ion formed | atom | proton affinity (kcal/mol) |
| --- | --- | --- |
| COCCC(=[OH+])OC(C)CCCO | O | 219.5 |
| COCCC(=O)OC(C)CCC[OH2+] | O | 215.3 |

### COCCC(=O)OC(C)CCCl

| ion formed | atom | proton affinity (kcal/mol) |
| --- | --- | --- |
| COCCC(=[OH+])OC(C)CCCl | O | 215.9 |

### COCCC(C)OC(=O)CNC(C)=O

| ion formed | atom | proton affinity (kcal/mol) |
| --- | --- | --- |
| C[OH+]CCC(C)OC(=O)CNC(C)=O | O | 222.4 |
| COCCC(C)OC(=O)CNC(C)=[OH+] | O | 219.5 |

### COCCC(C)OC(C)=O

| ion formed | atom | proton affinity (kcal/mol) |
| --- | --- | --- |
| COCCC(C)OC(C)=[OH+] | O | 206.6 |

### COc1ccc(CC(=O)OC(C)C)cc1

| ion formed | atom | proton affinity (kcal/mol) |
| --- | --- | --- |
| COc1ccc(CC(=[OH+])OC(C)C)cc1 | O | 211.6 |
| COc1ccc(CC(=O)[OH+]C(C)C)cc1 | O | 194.1 |
| C[OH+]c1ccc(CC(=O)OC(C)C)cc1 | O | 190.3 |

### CSCC(=O)OC(C)C

| ion formed | atom | proton affinity (kcal/mol) |
| --- | --- | --- |
| CSCC(=[OH+])OC(C)C | O | 207.3 |
| C[SH+]CC(=O)OC(C)C | S | 203.2 |
| CSCC(=O)[OH+]C(C)C | O | 190.1 |

### CSCC(C)OC(=O)Cc1ccco1

| ion formed | atom | proton affinity (kcal/mol) |
| --- | --- | --- |
| CSCC(C)OC(=[OH+])Cc1ccco1 | O | 209.6 |
| C[SH+]CC(C)OC(=O)Cc1ccco1 | S | 207.3 |
| CSCC(C)[OH+]C(=O)Cc1ccco1 | O | 197.4 |